# Calculated proton affinities of COC(=O)CC(CCO)(OC)OC (isolated molecules, 298.15 K, ±0.6 kcal/mol)

ion formed	atom	proton affinity (kcal/mol)
COC(=[OH+])CC(CCO)(OC)OC	O	219.8
COC(=O)CC(CCO)(OC)[OH+]C	O	216.3
COC(=O)CC(CC[OH2+])(OC)OC	O	213.3